Proton affinities (computed, gas phase, 298.15 K, machine-learned potential, ±2 kJ/mol):

**CC(=O)c1c(C(C)C)cnc(B(O)O)c1S(C)(=O)=O**

ion formed                                  atom  proton affinity (kJ/mol)
CC(=O)c1c(C(C)C)c[nH+]c(B(O)O)c1S(C)(=O)=O  N     934
CC(=O)c1c(C(C)C)cnc(B(O)O)c1S(C)(=O)=[OH+]  O     825

**CS(=O)(=O)N1CC(CO)CC1=O**

ion formed                   atom  proton affinity (kJ/mol)
CS(=O)(=O)N1CC(CO)CC1=[OH+]  O     898
CS(=O)(=[OH+])N1CC(CO)CC1=O  O     855

**CS(=O)(=O)C1CCCC(C#N)N1**

ion formed                    atom  proton affinity (kJ/mol)
CS(=O)(=O)C1CCCC(C#N)[NH2+]1  N     869
CS(=O)(=[OH+])C1CCCC(C#N)N1   O     830
CS(=O)(=O)C1CCCC(C#[NH+])N1   N     790

**COCC(C)(C)C(=O)O**

ion formed            atom  proton affinity (kJ/mol)
C[OH+]CC(C)(C)C(=O)O  O     879
COCC(C)(C)C(O)=[OH+]  O     878

**COC(NC(C)=O)NC(=O)c1ccccc1**

ion formed                      atom  proton affinity (kJ/mol)
COC(NC(=O)c1ccccc1)NC(C)=[OH+]  O     953
COC(NC(C)=O)NC(=[OH+])c1ccccc1  O     917

**CP(C)C(N)C1(S(N)(=O)=O)CO1**

ion formed                       atom  proton affinity (kJ/mol)
C[PH+](C)C(N)C1(S(N)(=O)=O)CO1   P     954
CP(C)C([NH3+])C1(S(N)(=O)=O)CO1  N     931

**O=C(O)c1ncccc1[N+](=O)[O-]**

ion formed                      atom  proton affinity (kJ/mol)
O=C(O)c1[nH+]cccc1[N+](=O)[O-]  N     870
O=[N+]([O-])c1cccnc1C(O)=[OH+]  O     844

**CC(CN)C(F)F**

ion formed        atom  proton affinity (kJ/mol)
CC(C[NH3+])C(F)F  N     914

**COC1CCC(C(N)=O)C1**

ion formed             atom  proton affinity (kJ/mol)
COC1CCC(C(N)=[OH+])C1  O     953

**C#CN1CC(C=O)CC1=O**

ion formed             atom  proton affinity (kJ/mol)
C#CN1CC(C=O)CC1=[OH+]  O     866
C#CN1CC(C=[OH+])CC1=O  O     768

**O=Cc1ccc2ccc(Br)nc2c1**

ion formed                 atom  proton affinity (kJ/mol)
O=Cc1ccc2ccc(Br)[nH+]c2c1  N     907
[OH+]=Cc1ccc2ccc(Br)nc2c1  O     834

**N#Cc1ccc(COCOC[SiH3])cc1**

ion formed                    atom  proton affinity (kJ/mol)
[NH+]#Cc1ccc(COCOC[SiH3])cc1  N     829
N#Cc1ccc(COC[OH+]C[SiH3])cc1  O     824
N#Cc1ccc(C[OH+]COC[SiH3])cc1  O     802